Computed reaction enthalpies from bond strengths (gas phase, 298.15 K, bond dissociation enthalpies in kJ/mol, ±2 kJ/mol)

N#Cc1ccnc(C(N)=O)c1 + N (ammonia) → NC(N)=O (urea) + N#Cc1ccncc1: ΔH 8.5 kJ/mol
  broken: C-C in N#Cc1ccnc(C(N)=O)c1 417.7, N-H in N (ammonia) 448.6
  formed: C-N in NC(N)=O (urea) 405.5, C-H in N#Cc1ccncc1 452.3

N#Cc1ccnc(CN)c1 + CCl (chloromethane) → C (methane) + N#Cc1ccnc(C(N)Cl)c1: ΔH -40.0 kJ/mol
  broken: H-C in N#Cc1ccnc(CN)c1 315.6, C-Cl in CCl (chloromethane) 349.7
  formed: H-C in C (methane) 438.0, C-Cl in N#Cc1ccnc(C(N)Cl)c1 267.3

N#Cc1ccnc([N+](=O)[O-])c1 + ClCl (chlorine) → Cl (hydrogen chloride) + N#Cc1ccnc([N+](=O)[O-])c1Cl: ΔH -90.7 kJ/mol
  broken: H-C in N#Cc1ccnc([N+](=O)[O-])c1 490.2, Cl-Cl in ClCl (chlorine) 242.0
  formed: H-Cl in Cl (hydrogen chloride) 431.1, C-Cl in N#Cc1ccnc([N+](=O)[O-])c1Cl 391.8

NC(=O)c1cc(-c2ccccc2)ccn1 + O (water) → NC(=O)O + c1ccc(-c2ccncc2)cc1 ((4-pyridyl)benzene): ΔH 10.1 kJ/mol
  broken: C-C in NC(=O)c1cc(-c2ccccc2)ccn1 420.0, O-H in O (water) 496.4
  formed: C-O in NC(=O)O 457.1, C-H in c1ccc(-c2ccncc2)cc1 ((4-pyridyl)benzene) 449.2